Deprotonation enthalpies of COC(=O)CCc1cccc(NC(C)=O)c1 (calculated, gas phase, 298.15 K, ±3 kJ/mol)

ion formed: atom | deprotonation enthalpy (kJ/mol)
COC(=O)CCc1cccc([N-]C(C)=O)c1: N | 1445.8
COC(=O)[CH-]Cc1cccc(NC(C)=O)c1: C | 1516.9
[CH2-]C(=O)Nc1cccc(CCC(=O)OC)c1: C | 1522.4